Electron affinities of radicals, calculated (gas phase, 298.15 K, ±0.5 kcal/mol)

| radical | anion | electron affinity (kcal/mol) |
| --- | --- | --- |
| [C]#CCNC(=O)C(N)N | [C-]#CCNC(=O)C(N)N | 75.9 |
| C#CC[N]C(=O)C(N)N | C#CC[N-]C(=O)C(N)N | 74.9 |
| C#CCNC(=O)[C](N)N | C#CCNC(=O)[C-](N)N | 20.8 |
| C#CCNC(=O)C([NH])N | C#CCNC(=O)C([NH-])N | 40.8 |
| C=CC1CCN([S])C1 | C=CC1CCN([S-])C1 | 30.2 |
| [CH2]C(=O)OBCCO | [CH2-]C(=O)OBCCO | 60.5 |
| CCc1ccccc1[O] | CCc1ccccc1[O-] | 52.0 |